Distorted molecules: calculated positions (Å) and forces (eV/Å, ±0.009); atoms in the order of the SMILES, hydrogens last

C#C[C@H](O)/C=C\[N+](=O)[O-]

Energy above the relaxed shape: 0.812 eV

atom x y z Fx Fy Fz
C1 -0.347 2.338 -2.294 0.157 -0.787 0.998
C2 0.020 1.487 -1.502 -0.126 0.035 -0.760
C3 0.456 0.403 -0.576 -0.954 1.721 2.084
O4 1.337 -0.460 -1.172 -0.863 1.291 -3.068
C5 -0.803 -0.331 -0.009 2.575 2.335 -2.587
C6 -0.921 -1.000 1.068 4.110 0.219 2.680
N7 0.219 -1.157 2.044 2.101 -0.924 -0.540
O8 0.008 -1.573 3.199 -0.004 1.047 -2.136
O9 1.405 -0.984 1.554 -2.852 -0.291 1.540
H10 -0.744 3.113 -2.911 0.185 -0.144 0.036
H11 0.922 0.938 0.318 -0.364 -0.634 -1.085
H12 1.715 -0.957 -0.511 1.346 -1.756 2.431
H13 -1.632 -0.231 -0.615 -1.735 -0.060 -1.147
H14 -1.728 -1.481 1.364 -3.576 -2.050 1.554

Cc1ccc(-c2ncccc2C(=O)O)cc1

Energy above the relaxed shape: 2.269 eV

atom x y z Fx Fy Fz
C1 0.881 -1.317 4.157 1.427 -0.543 -0.194
C2 0.537 -0.931 2.746 -0.664 -2.014 2.250
C3 -0.515 -1.604 2.149 -0.712 0.396 -5.470
C4 -0.769 -1.411 0.695 2.919 2.359 4.407
C5 0.006 -0.393 0.039 -0.448 -1.244 0.867
C6 -0.312 -0.141 -1.331 -0.839 2.149 -4.538
N7 -0.626 -1.179 -2.119 0.248 -0.864 -0.119
C8 -0.813 -1.094 -3.470 0.758 4.414 2.195
C9 -0.715 0.161 -4.083 1.069 1.041 2.349
C10 -0.376 1.358 -3.358 -1.041 -5.739 2.744
C11 -0.270 1.234 -1.977 -0.065 -4.085 0.490
C12 -0.132 2.387 -1.168 2.909 4.653 -1.049
O13 0.634 3.335 -1.517 -2.020 -2.288 1.164
O14 -0.898 2.465 -0.104 -1.532 -5.536 -2.112
C15 1.075 0.255 0.643 -1.983 -3.317 4.867
C16 1.325 -0.084 2.083 1.819 3.406 -4.511
H17 1.443 -0.525 4.630 -0.069 0.257 0.334
H18 0.031 -1.590 4.732 -0.773 0.020 0.499
H19 1.562 -2.205 4.192 -0.510 0.577 -0.292
H20 -1.126 -2.378 2.538 -0.185 -0.340 1.131
H21 -1.579 -1.864 0.241 -1.258 -0.885 -0.989
H22 -1.012 -1.927 -4.036 -0.538 -2.013 -0.791
H23 -0.808 0.360 -5.081 -0.418 -0.351 -2.605
H24 -0.331 2.272 -3.738 0.208 3.604 -1.986
H25 -0.774 3.230 0.304 1.056 5.359 2.734
H26 1.702 0.887 0.160 1.657 1.882 -1.442
H27 2.206 0.469 2.498 -1.011 -0.896 0.067

C=C[C@H]1CC[C@@H](c2ccco2)C1

Energy above the relaxed shape: 1.388 eV

atom x y z Fx Fy Fz
C1 -2.772 3.157 0.166 -0.047 0.084 -0.040
C2 -2.250 2.061 -0.365 1.688 -0.122 3.501
C3 -1.349 1.100 0.487 0.024 5.115 0.422
C4 -1.860 -0.212 0.484 -1.857 -5.238 -0.027
C5 -0.717 -1.153 0.928 1.417 0.293 -1.008
C6 0.571 -0.283 0.690 0.857 -1.451 -1.541
C7 1.699 -1.057 -0.017 -0.766 0.702 -0.445
C8 3.053 -1.256 0.198 -4.126 -0.922 -2.728
C9 3.439 -2.042 -0.957 3.897 1.429 3.991
C10 2.473 -2.173 -1.767 -4.830 0.464 -0.771
O11 1.291 -1.612 -1.230 1.863 0.136 0.515
C12 0.051 0.949 -0.033 1.154 0.768 -2.299
H13 -3.377 3.822 -0.393 -0.515 0.458 -0.700
H14 -2.626 3.477 1.174 0.235 -0.218 0.582
H15 -2.384 1.848 -1.363 -0.298 -0.705 -2.093
H16 -1.227 1.539 1.543 -0.581 -0.576 -1.261
H17 -2.178 -0.543 -0.551 0.294 0.528 0.954
H18 -2.705 -0.432 1.149 -0.106 0.517 -0.321
H19 -0.632 -2.084 0.344 -0.281 0.452 0.197
H20 -0.701 -1.421 1.961 -0.509 -0.162 0.777
H21 1.029 0.032 1.573 0.383 0.414 1.837
H22 3.540 -0.966 1.041 1.568 0.623 1.936
H23 4.427 -2.366 -0.999 1.278 -0.707 -0.729
H24 2.331 -2.640 -2.670 -0.151 -0.935 -1.756
H25 0.696 1.891 0.046 -0.849 -1.386 -0.015
H26 -0.037 0.679 -1.134 0.254 0.440 1.018

C=C/C=C/[C@H](CCl)OC=C

Energy above the relaxed shape: 2.560 eV

atom x y z Fx Fy Fz
C1 -2.691 1.988 -1.629 0.174 -0.044 0.007
C2 -2.292 0.946 -0.892 -0.176 -0.253 0.247
C3 -0.902 0.545 -0.767 -2.011 7.548 -5.551
C4 -0.274 -0.311 -0.195 -4.531 -10.148 8.572
C5 0.934 -0.933 0.067 4.234 0.166 -0.754
C6 1.172 -2.272 -0.615 -0.206 0.036 -0.068
Cl7 0.974 -2.124 -2.376 0.004 -0.012 0.012
O8 1.310 -1.185 1.420 -0.633 0.206 -0.264
C9 1.561 -0.109 2.211 -0.011 0.044 0.076
C10 1.493 1.183 1.895 0.008 -0.016 0.002
H11 -1.977 2.587 -2.179 -0.020 -0.020 0.013
H12 -3.733 2.263 -1.701 0.018 -0.042 0.031
H13 -3.022 0.357 -0.350 0.024 -0.072 0.052
H14 -0.171 1.130 -1.318 -0.308 1.044 -0.777
H15 -1.205 -1.087 0.531 2.232 1.729 -1.641
H16 1.602 -0.186 -0.372 1.300 -0.279 0.030
H17 2.186 -2.608 -0.423 -0.046 0.074 0.026
H18 0.465 -3.016 -0.261 -0.059 0.027 0.019
H19 1.853 -0.440 3.197 -0.003 -0.009 -0.028
H20 1.749 1.902 2.657 0.000 -0.003 -0.015
H21 1.181 1.550 0.932 0.013 0.025 0.012